Geometry and vibrations, computed (gas phase, Å, at the energy minimum)

**C#C[C@@H]1[C@@H](C#C)C[C@H]1C(C)C, C11H14**

25
C#C[C@@H]1[C@@H](C#C)C[C@H]1C(C)C C11H14
C -1.238 -2.174 2.384
C -0.588 -1.347 1.794
C 0.156 -0.327 1.081
C 0.109 1.134 1.622
C 1.171 1.570 2.508
C 2.077 1.918 3.224
C 0.108 1.617 0.151
C -0.389 0.216 -0.268
C 0.129 -0.396 -1.553
C -0.354 0.406 -2.756
C -0.289 -1.857 -1.665
H -1.802 -2.908 2.905
H 1.199 -0.627 0.958
H -0.864 1.311 2.078
H 2.868 2.226 3.863
H 1.127 1.788 -0.195
H -0.508 2.480 -0.086
H -1.482 0.182 -0.249
H 1.223 -0.347 -1.521
H -0.046 1.450 -2.690
H 0.043 -0.006 -3.683
H -1.443 0.378 -2.817
H 0.064 -2.441 -0.815
H -1.377 -1.938 -1.693
H 0.106 -2.306 -2.576

Frequencies (harmonic, cm-1): 54, 68, 96, 110, 185, 195, 221, 230, 258, 298, 338, 380, 435, 442, 498, 527, 556, 578, 642, 643, 648, 649, 814, 828, 903, 932, 964, 978, 992, 1019, 1038, 1075, 1106, 1122, 1142, 1169, 1204, 1235, 1236, 1251, 1262, 1314, 1342, 1358, 1377, 1406, 1418, 1425, 1492, 1496, 1498, 1511, 1516, 2169, 2172, 3003, 3027, 3029, 3041, 3059, 3064, 3083, 3099, 3104, 3110, 3113, 3137, 3464, 3465
Zero-point energy: 5.803 eV
Entropy at 298.15 K (vibrations below 60 cm^-1 counted as 60): 451.2 J/(mol K)
Rotational constants (GHz): 1.464, 0.779, 0.559

**C#C[C@@H]1[C@@H](C(C)C)C[C@@H]1C#C, C11H14**

25
C#C[C@@H]1[C@@H](C(C)C)C[C@@H]1C#C C11H14
C -1.132 0.263 3.131
C -1.094 -0.093 1.980
C -1.035 -0.490 0.587
C 0.120 0.029 -0.310
C 1.352 -0.835 -0.474
C 2.271 -0.250 -1.539
C 2.082 -1.000 0.853
C -0.890 0.125 -1.473
C -2.047 0.127 -0.437
C -2.493 1.467 -0.091
C -2.841 2.588 0.185
H -1.168 0.577 4.145
H -1.090 -1.578 0.504
H 0.402 1.031 0.024
H 1.017 -1.823 -0.812
H 2.629 0.735 -1.231
H 3.141 -0.887 -1.699
H 1.755 -0.137 -2.492
H 1.439 -1.449 1.610
H 2.964 -1.630 0.737
H 2.407 -0.029 1.231
H -0.899 -0.794 -2.061
H -0.832 0.985 -2.134
H -2.904 -0.502 -0.666
H -3.156 3.571 0.431

Frequencies (harmonic, cm-1): 52, 72, 100, 110, 162, 205, 222, 230, 253, 302, 334, 379, 413, 433, 500, 525, 588, 639, 642, 648, 649, 710, 798, 816, 886, 925, 933, 966, 981, 1006, 1028, 1060, 1112, 1120, 1150, 1172, 1202, 1212, 1244, 1260, 1267, 1306, 1348, 1358, 1365, 1406, 1411, 1424, 1490, 1492, 1498, 1511, 1516, 2172, 2172, 2997, 3027, 3030, 3045, 3056, 3063, 3093, 3100, 3104, 3110, 3113, 3140, 3464, 3465
Zero-point energy: 5.802 eV
Entropy at 298.15 K (vibrations below 60 cm^-1 counted as 60): 449.8 J/(mol K)
Rotational constants (GHz): 1.566, 0.824, 0.618

**C#C[C@@H]1[C@H](C#C)C[C@@H]1C(C)C, C11H14**

25
C#C[C@@H]1[C@H](C#C)C[C@@H]1C(C)C C11H14
C -2.327 0.188 -1.707
C -1.179 -0.114 -1.493
C 0.199 -0.482 -1.218
C 0.354 -1.925 -0.625
C -0.607 -2.952 -0.973
C -1.419 -3.799 -1.250
C 0.317 -1.297 0.788
C 0.732 0.046 0.155
C 0.196 1.340 0.727
C 0.701 1.531 2.152
C 0.584 2.518 -0.158
H -3.337 0.449 -1.903
H 0.819 -0.273 -2.088
H 1.364 -2.271 -0.846
H -2.136 -4.542 -1.498
H -0.709 -1.251 1.153
H 0.959 -1.739 1.546
H 1.823 0.100 0.088
H -0.896 1.268 0.748
H 1.791 1.598 2.166
H 0.407 0.699 2.793
H 0.305 2.448 2.586
H 0.193 2.399 -1.168
H 1.671 2.606 -0.219
H 0.196 3.454 0.245

Frequencies (harmonic, cm-1): 62, 79, 100, 112, 181, 187, 225, 230, 257, 296, 333, 388, 419, 444, 492, 515, 638, 640, 649, 650, 656, 676, 749, 817, 894, 931, 944, 957, 977, 988, 1049, 1068, 1083, 1120, 1165, 1170, 1206, 1236, 1238, 1254, 1266, 1316, 1344, 1360, 1364, 1404, 1416, 1422, 1493, 1495, 1499, 1511, 1517, 2170, 2174, 3024, 3024, 3026, 3040, 3066, 3074, 3092, 3096, 3101, 3110, 3113, 3134, 3463, 3465
Zero-point energy: 5.806 eV
Entropy at 298.15 K (vibrations below 60 cm^-1 counted as 60): 447.8 J/(mol K)
Rotational constants (GHz): 1.919, 0.744, 0.614

**C#C[C@H]1[C@@H](C(C)C)C[C@@H]1C#C, C11H14**

25
C#C[C@H]1[C@@H](C(C)C)C[C@@H]1C#C C11H14
C -2.765 -1.636 0.195
C -2.043 -0.678 0.327
C -1.170 0.478 0.456
C 0.306 0.220 0.013
C 0.900 -1.166 0.140
C 1.007 -1.572 1.605
C 2.259 -1.219 -0.546
C -0.054 0.764 -1.384
C -1.301 1.452 -0.766
C -1.071 2.838 -0.394
C -0.860 3.981 -0.071
H -3.404 -2.476 0.090
H -1.303 0.943 1.431
H 0.939 0.942 0.536
H 0.226 -1.864 -0.364
H 1.416 -2.577 1.703
H 1.668 -0.888 2.142
H 0.032 -1.557 2.091
H 2.185 -0.948 -1.600
H 2.687 -2.219 -0.485
H 2.956 -0.527 -0.069
H -0.359 -0.045 -2.049
H 0.662 1.408 -1.886
H -2.229 1.357 -1.324
H -0.685 4.990 0.207

Frequencies (harmonic, cm-1): 57, 83, 112, 113, 143, 209, 220, 228, 252, 300, 330, 390, 422, 462, 476, 522, 589, 640, 641, 648, 650, 705, 827, 837, 895, 931, 944, 967, 978, 994, 999, 1036, 1100, 1130, 1158, 1172, 1202, 1221, 1230, 1262, 1269, 1309, 1324, 1359, 1365, 1404, 1411, 1421, 1488, 1493, 1499, 1512, 1517, 2166, 2170, 3024, 3025, 3029, 3049, 3066, 3097, 3098, 3100, 3102, 3109, 3112, 3140, 3463, 3463
Zero-point energy: 5.806 eV
Entropy at 298.15 K (vibrations below 60 cm^-1 counted as 60): 448.5 J/(mol K)
Rotational constants (GHz): 1.443, 0.827, 0.632

**C#C[C@@H]1C[C@@H](C(C)C)CCC[C@@H]1COc1ccc2c(c1)CNCN2, C21H30N2O**

54
C#C[C@@H]1C[C@@H](C(C)C)CCC[C@@H]1COc1ccc2c(c1)CNCN2 C21H30N2O
C 1.933 3.492 2.695
C 1.394 2.600 2.086
C 0.737 1.524 1.339
C 0.756 0.182 2.088
C 2.124 -0.400 2.435
C 2.004 -1.722 3.220
C 1.263 -1.548 4.542
C 1.383 -2.859 2.413
C 3.049 -0.564 1.224
C 3.631 0.756 0.716
C 2.766 1.519 -0.292
C 1.253 1.418 -0.108
C 0.597 2.488 -0.973
O -0.813 2.346 -1.052
C -1.308 1.312 -1.800
C -0.561 0.530 -2.677
C -1.187 -0.481 -3.400
C -2.551 -0.727 -3.271
C -3.301 0.061 -2.388
C -2.671 1.065 -1.665
C -4.786 -0.186 -2.237
N -5.234 -1.451 -2.813
C -4.613 -1.662 -4.098
N -3.166 -1.785 -3.963
H 2.402 4.277 3.234
H -0.318 1.801 1.257
H 0.201 -0.526 1.466
H 0.184 0.313 3.007
H 2.615 0.310 3.111
H 3.032 -2.015 3.460
H 1.653 -0.701 5.107
H 1.368 -2.443 5.157
H 0.196 -1.386 4.384
H 0.346 -2.641 2.154
H 1.929 -3.049 1.489
H 1.386 -3.779 2.996
H 3.876 -1.211 1.527
H 2.534 -1.090 0.414
H 4.599 0.569 0.248
H 3.827 1.395 1.578
H 2.989 1.163 -1.301
H 3.057 2.573 -0.268
H 0.918 0.444 -0.473
H 0.756 3.469 -0.524
H 1.037 2.504 -1.973
H 0.499 0.686 -2.807
H -0.598 -1.093 -4.072
H -3.240 1.680 -0.978
H -5.062 -0.169 -1.183
H -5.340 0.623 -2.720
H -4.961 -2.211 -2.203
H -4.894 -0.814 -4.735
H -4.993 -2.577 -4.548
H -2.700 -2.007 -4.830

Frequencies (harmonic, cm-1): 10, 24, 33, 51, 63, 81, 89, 119, 134, 138, 157, 189, 206, 214, 234, 238, 250, 259, 274, 304, 321, 332, 346, 353, 379, 401, 404, 437, 447, 452, 458, 469, 504, 522, 543, 570, 587, 624, 632, 637, 650, 683, 692, 719, 728, 752, 791, 812, 817, 834, 845, 859, 877, 884, 911, 928, 932, 942, 947, 960, 970, 974, 1008, 1010, 1028, 1046, 1048, 1064, 1092, 1098, 1104, 1119, 1132, 1149, 1154, 1170, 1178, 1189, 1195, 1203, 1217, 1240, 1252, 1261, 1266, 1277, 1279, 1285, 1294, 1306, 1315, 1323, 1333, 1349, 1352, 1356, 1362, 1366, 1376, 1383, 1389, 1397, 1403, 1406, 1410, 1418, 1423, 1428, 1458, 1486, 1487, 1490, 1494, 1496, 1498, 1501, 1506, 1507, 1515, 1517, 1517, 1519, 1546, 1636, 1673, 2162, 2988, 2997, 3010, 3013, 3015, 3026, 3029, 3029, 3031, 3034, 3037, 3037, 3043, 3056, 3060, 3083, 3085, 3089, 3096, 3103, 3103, 3105, 3107, 3116, 3169, 3175, 3211, 3460, 3516, 3572
Zero-point energy: 13.009 eV
Entropy at 298.15 K (vibrations below 60 cm^-1 counted as 60): 662.0 J/(mol K)
Rotational constants (GHz): 0.369, 0.118, 0.105

**C#C[C@@H]1C[C@H](C(C)C)CCC[C@@H]1COc1ccc2c(c1)CNCN2, C21H30N2O**

54
C#C[C@@H]1C[C@H](C(C)C)CCC[C@@H]1COc1ccc2c(c1)CNCN2 C21H30N2O
C 2.053 -1.359 2.726
C 1.024 -1.132 2.137
C -0.227 -0.824 1.437
C -1.460 -1.428 2.147
C -1.951 -2.796 1.665
C -2.985 -3.389 2.642
C -4.008 -2.364 3.126
C -3.737 -4.554 2.003
C -0.796 -3.774 1.407
C -0.275 -3.724 -0.027
C 0.530 -2.481 -0.390
C -0.128 -1.138 -0.074
C 0.659 -0.042 -0.772
O -0.043 1.178 -0.616
C 0.523 2.297 -1.159
C -0.184 3.487 -0.975
C 0.306 4.670 -1.494
C 1.513 4.700 -2.203
C 2.217 3.512 -2.389
C 1.717 2.315 -1.865
C 3.523 3.521 -3.152
N 3.784 4.771 -3.863
C 3.418 5.902 -3.045
N 1.987 5.900 -2.764
H 2.954 -1.560 3.249
H -0.344 0.260 1.508
H -2.274 -0.711 2.038
H -1.234 -1.485 3.215
H -2.478 -2.647 0.713
H -2.434 -3.761 3.513
H -3.558 -1.571 3.719
H -4.518 -1.904 2.276
H -4.765 -2.850 3.741
H -3.075 -5.332 1.627
H -4.416 -5.015 2.721
H -4.337 -4.192 1.165
H 0.018 -3.579 2.111
H -1.131 -4.792 1.606
H -1.131 -3.812 -0.704
H 0.355 -4.597 -0.214
H 0.746 -2.515 -1.462
H 1.495 -2.516 0.122
H -1.143 -1.117 -0.482
H 1.660 0.039 -0.334
H 0.764 -0.275 -1.836
H -1.114 3.463 -0.425
H -0.251 5.588 -1.357
H 2.282 1.407 -2.025
H 4.351 3.341 -2.461
H 3.538 2.707 -3.877
H 3.223 4.797 -4.706
H 4.014 5.842 -2.127
H 3.664 6.827 -3.562
H 1.680 6.713 -2.251

Frequencies (harmonic, cm-1): 17, 23, 32, 51, 68, 75, 97, 112, 124, 149, 158, 166, 205, 211, 218, 222, 252, 268, 289, 312, 325, 334, 357, 366, 380, 384, 418, 429, 441, 446, 460, 490, 493, 503, 526, 566, 576, 607, 629, 640, 650, 672, 698, 723, 745, 758, 808, 828, 832, 848, 851, 859, 875, 878, 919, 926, 932, 948, 958, 964, 970, 984, 995, 1010, 1024, 1046, 1061, 1074, 1101, 1107, 1112, 1121, 1128, 1131, 1149, 1164, 1174, 1185, 1196, 1200, 1207, 1242, 1250, 1264, 1265, 1272, 1274, 1278, 1289, 1306, 1317, 1321, 1335, 1344, 1355, 1356, 1361, 1364, 1372, 1383, 1392, 1394, 1399, 1406, 1410, 1414, 1422, 1425, 1450, 1489, 1490, 1491, 1492, 1496, 1497, 1500, 1502, 1509, 1516, 1517, 1519, 1524, 1550, 1646, 1668, 2161, 2978, 2988, 2995, 3003, 3012, 3023, 3024, 3026, 3030, 3031, 3032, 3038, 3048, 3049, 3061, 3075, 3082, 3085, 3087, 3096, 3102, 3104, 3120, 3124, 3170, 3192, 3204, 3461, 3516, 3568
Zero-point energy: 13.005 eV
Entropy at 298.15 K (vibrations below 60 cm^-1 counted as 60): 663.5 J/(mol K)
Rotational constants (GHz): 0.613, 0.083, 0.079